Bond dissociation enthalpies, computed (gas phase, 298.15 K, machine-learned potential, ±0.6 kcal/mol)

**CC(=O)c1cc(CO)cc(C(N)=O)c1**

bond  radicals formed                       bond dissociation enthalpy (kcal/mol)
C-O   [CH2]c1cc(C(C)=O)cc(C(N)=O)c1 + [OH]  81.9
C-H   CC(=O)c1cc([CH]O)cc(C(N)=O)c1 + [H]   82.8
C-C   [CH3] + NC(=O)c1cc([C]=O)cc(CO)c1     85.9
C-H   [CH2]C(=O)c1cc(CO)cc(C(N)=O)c1 + [H]  96.7
C-C   C[C]=O + NC(=O)c1c[c]cc(CO)c1         98.4
C-N   CC(=O)c1cc([C]=O)cc(CO)c1 + [NH2]     99.1
C-C   CC(=O)c1c[c]cc(C(N)=O)c1 + [CH2]O     99.9
C-C   CC(=O)c1c[c]cc(CO)c1 + N[C]=O         101.1
O-H   CC(=O)c1cc(C[O])cc(C(N)=O)c1 + [H]    105.1
N-H   CC(=O)c1cc(CO)cc(C([NH])=O)c1 + [H]   111.3
C-H   CC(=O)c1cc(CO)[c]c(C(N)=O)c1 + [H]    111.8
C-H   CC(=O)c1[c]c(C(N)=O)cc(CO)c1 + [H]    112.5
C-H   CC(=O)c1[c]c(CO)cc(C(N)=O)c1 + [H]    112.9

**CC(=O)c1cc(F)cc(Br)c1**

bond  radicals formed                  bond dissociation enthalpy (kcal/mol)
C-Br  CC(=O)c1c[c]cc(F)c1 + [Br]       81.4
C-C   [CH3] + O=[C]c1cc(F)cc(Br)c1     86.0
C-H   [CH2]C(=O)c1cc(F)cc(Br)c1 + [H]  96.7
C-C   C[C]=O + Fc1c[c]cc(Br)c1         97.4
C-H   CC(=O)c1[c]c(Br)cc(F)c1 + [H]    114.1
C-H   CC(=O)c1[c]c(F)cc(Br)c1 + [H]    115.2
C-H   CC(=O)c1cc(F)[c]c(Br)c1 + [H]    116.7
C-F   CC(=O)c1c[c]cc(Br)c1 + [F]       125.6

**CC(=O)c1cc(F)cc(C2CC2)c1**

bond  radicals formed                     bond dissociation enthalpy (kcal/mol)
C-C   [CH3] + O=[C]c1cc(F)cc(C2CC2)c1     85.4
C-H   [CH2]C(=O)c1cc(F)cc(C2CC2)c1 + [H]  96.6
C-C   C[C]=O + Fc1c[c]cc(C2CC2)c1         97.8
C-H   CC(=O)c1cc(F)cc([C]2CC2)c1 + [H]    97.9
C-H   CC(=O)c1cc(F)cc(C2[CH]C2)c1 + [H]   108.4
C-H   CC(=O)c1[c]c(C2CC2)cc(F)c1 + [H]    112.4
C-C   CC(=O)c1c[c]cc(F)c1 + [CH]1CC1      113.5
C-H   CC(=O)c1[c]c(F)cc(C2CC2)c1 + [H]    114.8
C-H   CC(=O)c1cc(F)[c]c(C2CC2)c1 + [H]    115.0
C-F   CC(=O)c1c[c]cc(C2CC2)c1 + [F]       126.3

**CC(=O)c1cc(N)cc(C(N)=O)c1**

bond  radicals formed                      bond dissociation enthalpy (kcal/mol)
C-C   [CH3] + NC(=O)c1cc(N)cc([C]=O)c1     85.1
N-H   CC(=O)c1cc([NH])cc(C(N)=O)c1 + [H]   92.3
C-H   [CH2]C(=O)c1cc(N)cc(C(N)=O)c1 + [H]  96.7
C-C   C[C]=O + NC(=O)c1c[c]cc(N)c1         98.0
C-N   CC(=O)c1cc(N)cc([C]=O)c1 + [NH2]     98.3
C-C   CC(=O)c1c[c]cc(N)c1 + N[C]=O         100.8
C-N   CC(=O)c1c[c]cc(C(N)=O)c1 + [NH2]     105.0
N-H   CC(=O)c1cc(N)cc(C([NH])=O)c1 + [H]   110.4
C-H   CC(=O)c1[c]c(C(N)=O)cc(N)c1 + [H]    111.4
C-H   CC(=O)c1cc(N)[c]c(C(N)=O)c1 + [H]    111.9
C-H   CC(=O)c1[c]c(N)cc(C(N)=O)c1 + [H]    112.6

**CC(=O)c1cc(O)cc(-c2ccccc2)c1**

bond  radicals formed                         bond dissociation enthalpy (kcal/mol)
C-C   [CH3] + O=[C]c1cc(O)cc(-c2ccccc2)c1     85.4
O-H   CC(=O)c1cc([O])cc(-c2ccccc2)c1 + [H]    88.8
C-H   [CH2]C(=O)c1cc(O)cc(-c2ccccc2)c1 + [H]  96.6
C-C   C[C]=O + Oc1c[c]cc(-c2ccccc2)c1         98.4
C-O   CC(=O)c1c[c]cc(-c2ccccc2)c1 + [OH]      112.0
C-H   CC(=O)c1cc(O)cc(-c2[c]cccc2)c1 + [H]    112.7
C-H   CC(=O)c1cc(O)cc(-c2c[c]ccc2)c1 + [H]    112.7
C-H   CC(=O)c1[c]c(-c2ccccc2)cc(O)c1 + [H]    112.7
C-H   CC(=O)c1cc(O)cc(-c2cc[c]cc2)c1 + [H]    113.0
C-H   CC(=O)c1[c]c(O)cc(-c2ccccc2)c1 + [H]    113.7
C-H   CC(=O)c1cc(O)[c]c(-c2ccccc2)c1 + [H]    114.0
C-C   CC(=O)c1c[c]cc(O)c1 + [c]1ccccc1        118.3

**CC(=O)c1cc(O)cc(S(C)(=O)=O)c1**

bond  radicals formed                          bond dissociation enthalpy (kcal/mol)
C-S   CC(=O)c1cc(O)cc([S](=O)=O)c1 + [CH3]     72.0
C-S   CC(=O)c1c[c]cc(O)c1 + C[S](=O)=O         82.5
C-C   [CH3] + CS(=O)(=O)c1cc(O)cc([C]=O)c1     86.7
O-H   CC(=O)c1cc([O])cc(S(C)(=O)=O)c1 + [H]    91.2
C-H   [CH2]C(=O)c1cc(O)cc(S(C)(=O)=O)c1 + [H]  96.9
C-C   C[C]=O + CS(=O)(=O)c1c[c]cc(O)c1         98.0
C-H   [CH2]S(=O)(=O)c1cc(O)cc(C(C)=O)c1 + [H]  104.4
C-O   CC(=O)c1c[c]cc(S(C)(=O)=O)c1 + [OH]      112.2
C-H   CC(=O)c1[c]c(O)cc(S(C)(=O)=O)c1 + [H]    114.4
C-H   CC(=O)c1[c]c(S(C)(=O)=O)cc(O)c1 + [H]    114.8
C-H   CC(=O)c1cc(O)[c]c(S(C)(=O)=O)c1 + [H]    115.7

**CC(=O)c1cc(S)cc(C(=O)O)c1**

bond  radicals formed                      bond dissociation enthalpy (kcal/mol)
S-H   CC(=O)c1cc([S])cc(C(=O)O)c1 + [H]    82.2
C-C   [CH3] + O=[C]c1cc(S)cc(C(=O)O)c1     86.1
C-S   CC(=O)c1c[c]cc(C(=O)O)c1 + [SH]      87.8
C-H   [CH2]C(=O)c1cc(S)cc(C(=O)O)c1 + [H]  96.6
C-C   C[C]=O + O=C(O)c1c[c]cc(S)c1         98.2
C-C   CC(=O)c1c[c]cc(S)c1 + O=[C]O         106.7
C-O   CC(=O)c1cc(S)cc([C]=O)c1 + [OH]      110.0
O-H   CC(=O)c1cc(S)cc(C([O])=O)c1 + [H]    110.2
C-H   CC(=O)c1[c]c(S)cc(C(=O)O)c1 + [H]    113.2
C-H   CC(=O)c1[c]c(C(=O)O)cc(S)c1 + [H]    113.9
C-H   CC(=O)c1cc(S)[c]c(C(=O)O)c1 + [H]    114.7

**CC(C)(C)c1cc(C#N)cc(C(=O)O)c1**

bond  radicals formed                          bond dissociation enthalpy (kcal/mol)
C-C   [CH3] + C[C](C)c1cc(C#N)cc(C(=O)O)c1     76.2
C-C   C[C](C)C + N#Cc1c[c]cc(C(=O)O)c1         100.6
C-H   [CH2]C(C)(C)c1cc(C#N)cc(C(=O)O)c1 + [H]  102.7
C-C   CC(C)(C)c1c[c]cc(C#N)c1 + O=[C]O         106.6
C-O   CC(C)(C)c1cc([C]=O)cc(C#N)c1 + [OH]      110.2
O-H   CC(C)(C)c1cc(C#N)cc(C([O])=O)c1 + [H]    110.4
C-H   CC(C)(C)c1[c]c(C(=O)O)cc(C#N)c1 + [H]    113.1
C-H   CC(C)(C)c1[c]c(C#N)cc(C(=O)O)c1 + [H]    113.3
C-H   CC(C)(C)c1cc(C#N)[c]c(C(=O)O)c1 + [H]    116.0
C-C   CC(C)(C)c1c[c]cc(C(=O)O)c1 + [C]#N       133.3